Acidities of N#CC(CBr)C(N)=O, computed (isolated molecules, 298.15 K, ±1.9 kJ/mol)

ion formed: atom, deprotonation enthalpy (kJ/mol)
- N#CC(CBr)C([NH-])=O: N, 1427.9